A distorted molecule, computed positions (pm), relaxed positions (pm), forces (nN, ±0.014) and work on the way back, half of force times distance (zJ). Atoms in the order of the SMILES, hydrogens last

C#CC/C(O)=C/CC=C

19
positions, relaxed positions, forces, work
C 188.7 -158.7 -312.8 191.2 -161.0 -308.4 -3.078 0.628 1.775 -1
C 80.4 -129.4 -261.2 84.6 -126.9 -263.7 4.819 -0.818 -3.119 13
C -47.0 -86.3 -210.6 -44.9 -86.2 -210.7 1.070 0.530 2.810 1
C -31.6 -12.8 -75.7 -39.4 -13.6 -79.4 -14.130 -3.086 -6.890 69
O -164.7 23.6 -38.1 -165.6 23.0 -42.6 2.154 -2.095 -6.542 14
C 68.7 14.0 -10.6 71.2 13.4 -9.5 9.979 4.642 8.080 16
C 72.8 102.0 122.9 72.1 91.3 119.7 3.370 -9.762 0.533 50
C -15.7 28.9 227.8 -20.1 34.7 223.9 -3.062 8.219 -0.786 32
C -121.4 98.6 283.9 -120.5 102.1 280.3 4.498 1.178 -3.896 11
H 283.7 -189.9 -351.8 284.8 -191.0 -348.4 -0.629 0.218 0.220 0
H -107.9 -175.4 -198.6 -109.1 -173.7 -198.8 -0.734 0.359 0.198 1
H -94.7 -12.4 -272.4 -95.3 -21.4 -282.8 -0.467 -0.059 -1.018 6
H -158.5 47.2 48.4 -164.9 50.3 49.8 -0.139 1.844 6.384 8
H 159.8 -20.8 -53.0 164.8 -21.4 -50.4 1.301 -0.161 0.012 3
H 42.3 197.1 103.1 45.0 195.8 101.7 -1.097 4.226 -0.368 -4
H 182.9 92.0 160.2 173.7 91.7 159.2 -3.051 1.127 -1.092 14
H -2.8 -70.6 248.2 -3.2 -68.9 251.6 1.024 -3.554 0.756 -2
H -179.2 52.1 356.9 -184.5 56.4 354.4 -1.883 -0.598 1.569 2
H -136.7 207.2 250.4 -140.0 205.4 254.3 0.058 -2.841 1.373 5

Sum of the work: 239 zJ. Energy above the relaxed shape: 231 zJ